**Conformers (calculated, isolated molecules, atoms numbered as in the SMILES, hydrogens last, ±0.1 kcal/mol)**

NCC(=O)OC(=O)CC(F)(F)F:

conformer: shape, energy above the lowest (kcal/mol)
1: H13-N1-C2-C3 -148°; N1-C2-C3-O4 -146°; C2-C3-O5-C6 38°; C3-O5-C6-O7 31°; O5-C6-C8-C9 -178°, 0.00
2: H13-N1-C2-C3 -54°; N1-C2-C3-O4 6°; C2-C3-O5-C6 81°; C3-O5-C6-O7 -1°; O5-C6-C8-C9 172°, 0.25
3: H13-N1-C2-C3 156°; N1-C2-C3-O4 151°; C2-C3-O5-C6 -47°; C3-O5-C6-O7 -21°; O5-C6-C8-C9 -85°, 0.65
4: H13-N1-C2-C3 56°; N1-C2-C3-O4 -57°; C2-C3-O5-C6 -59°; C3-O5-C6-O7 -8°; O5-C6-C8-C9 -80°, 1.12
5: H13-N1-C2-C3 159°; N1-C2-C3-O4 -14°; C2-C3-O5-C6 -172°; C3-O5-C6-O7 -131°; O5-C6-C8-C9 51°, 1.20

NCC(=O)OC(=O)CC1CC1:

1: H12-N1-C2-C3 -56°; N1-C2-C3-O4 2°; C2-C3-O5-C6 -168°; C3-O5-C6-O7 -129°; O5-C6-C8-C9 43°, 0.00
2: H12-N1-C2-C3 -56°; N1-C2-C3-O4 3°; C2-C3-O5-C6 -179°; C3-O5-C6-O7 -109°; O5-C6-C8-C9 -168°, 0.04
3: H12-N1-C2-C3 -61°; N1-C2-C3-O4 -4°; C2-C3-O5-C6 151°; C3-O5-C6-O7 -30°; O5-C6-C8-C9 169°, 0.08
4: H12-N1-C2-C3 53°; N1-C2-C3-O4 -8°; C2-C3-O5-C6 -79°; C3-O5-C6-O7 0°; O5-C6-C8-C9 177°, 0.23
5: H12-N1-C2-C3 -60°; N1-C2-C3-O4 -1°; C2-C3-O5-C6 172°; C3-O5-C6-O7 143°; O5-C6-C8-C9 -151°, 0.54

NCC(=O)OC(=O)COc1ccccc1:

1: H16-N1-C2-C3 56°; N1-C2-C3-O4 -1°; C2-C3-O5-C6 155°; C3-O5-C6-O7 139°; O5-C6-C8-O9 -21°, 0.00
2: H16-N1-C2-C3 63°; N1-C2-C3-O4 3°; C2-C3-O5-C6 -156°; C3-O5-C6-O7 -140°; O5-C6-C8-O9 27°, 0.96
3: H16-N1-C2-C3 57°; N1-C2-C3-O4 -4°; C2-C3-O5-C6 176°; C3-O5-C6-O7 -103°; O5-C6-C8-O9 176°, 1.67
4: H16-N1-C2-C3 -39°; N1-C2-C3-O4 16°; C2-C3-O5-C6 -157°; C3-O5-C6-O7 -141°; O5-C6-C8-O9 28°, 2.49
5: H16-N1-C2-C3 -57°; N1-C2-C3-O4 2°; C2-C3-O5-C6 176°; C3-O5-C6-O7 153°; O5-C6-C8-O9 -162°, 2.65